**Geometry of N#Cc1cccc(S(=O)(=O)c2ccccc2S(N)(=O)=O)c1, C13H10N2O4S2, computed (isolated molecules, Å, at the energy minimum)**

Rotational constants (GHz): 0.401, 0.216, 0.190

31
N#Cc1cccc(S(=O)(=O)c2ccccc2S(N)(=O)=O)c1 C13H10N2O4S2
H 0.367 4.200 -1.030
H 0.954 2.982 2.363
H -2.725 -0.105 1.253
N 0.295 -5.326 1.232
S -1.308 0.165 -1.062
C 1.506 -3.362 -1.410
C 0.790 -1.192 -2.176
H -0.077 2.817 -1.935
H 2.162 -4.216 -1.486
C -0.332 -2.246 -0.299
C -0.179 -1.184 -1.182
O -2.622 -0.395 -0.984
C 0.049 1.801 0.844
C -1.915 0.559 1.516
H 0.886 -0.343 -2.834
C 1.629 -2.296 -2.289
C -0.994 0.909 0.533
S 1.326 2.344 -0.285
O 2.199 3.176 0.472
H 2.387 -2.316 -3.057
O -1.003 1.110 -2.099
H -2.531 0.786 3.554
C 0.398 -4.438 0.496
O 1.801 1.179 -0.953
C -0.776 1.941 3.115
C 0.526 -3.336 -0.413
H -1.104 -2.235 0.457
C 0.143 2.307 2.136
H -0.679 2.342 4.113
C -1.808 1.071 2.805
N 0.633 3.297 -1.393